Effects of one substituent (calculated, isolated molecules, 298.15 K, machine-learned potential, ±2 kJ/mol)

Bond dissociation enthalpy:

{"substituent": "amino", "molecule": "NCC(=O)c1cccc(C(F)(F)F)c1", "product": "N[CH]C(=O)c1cccc(C(F)(F)F)c1 + [H]", "bond_dissociation_enthalpy_kj_per_mol": 313}
{"substituent": "dimethylamino", "molecule": "CN(C)CC(=O)c1cccc(C(F)(F)F)c1", "product": "CN(C)[CH]C(=O)c1cccc(C(F)(F)F)c1 + [H]", "bond_dissociation_enthalpy_kj_per_mol": 320}
{"substituent": "hydroxy", "molecule": "O=C(CO)c1cccc(C(F)(F)F)c1", "product": "O=C([CH]O)c1cccc(C(F)(F)F)c1 + [H]", "bond_dissociation_enthalpy_kj_per_mol": 335}
{"substituent": "vinyl", "molecule": "C=CCC(=O)c1cccc(C(F)(F)F)c1", "product": "C=C[CH]C(=O)c1cccc(C(F)(F)F)c1 + [H]", "bond_dissociation_enthalpy_kj_per_mol": 336}
{"substituent": "acetamido", "molecule": "CC(=O)NCC(=O)c1cccc(C(F)(F)F)c1", "product": "CC(=O)N[CH]C(=O)c1cccc(C(F)(F)F)c1 + [H]", "bond_dissociation_enthalpy_kj_per_mol": 336}
{"substituent": "mercapto", "molecule": "O=C(CS)c1cccc(C(F)(F)F)c1", "product": "O=C([CH]S)c1cccc(C(F)(F)F)c1 + [H]", "bond_dissociation_enthalpy_kj_per_mol": 338}
{"substituent": "methylthio", "molecule": "CSCC(=O)c1cccc(C(F)(F)F)c1", "product": "CS[CH]C(=O)c1cccc(C(F)(F)F)c1 + [H]", "bond_dissociation_enthalpy_kj_per_mol": 350}
{"substituent": "methoxy", "molecule": "COCC(=O)c1cccc(C(F)(F)F)c1", "product": "CO[CH]C(=O)c1cccc(C(F)(F)F)c1 + [H]", "bond_dissociation_enthalpy_kj_per_mol": 350}
{"substituent": "ethynyl", "molecule": "C#CCC(=O)c1cccc(C(F)(F)F)c1", "product": "C#C[CH]C(=O)c1cccc(C(F)(F)F)c1 + [H]", "bond_dissociation_enthalpy_kj_per_mol": 358}
{"substituent": "cyclopropyl", "molecule": "O=C(CC1CC1)c1cccc(C(F)(F)F)c1", "product": "O=C([CH]C1CC1)c1cccc(C(F)(F)F)c1 + [H]", "bond_dissociation_enthalpy_kj_per_mol": 366}
{"substituent": "chloro", "molecule": "O=C(CCl)c1cccc(C(F)(F)F)c1", "product": "O=C([CH]Cl)c1cccc(C(F)(F)F)c1 + [H]", "bond_dissociation_enthalpy_kj_per_mol": 377}
{"substituent": "formyl", "molecule": "O=CCC(=O)c1cccc(C(F)(F)F)c1", "product": "O=C[CH]C(=O)c1cccc(C(F)(F)F)c1 + [H]", "bond_dissociation_enthalpy_kj_per_mol": 377}
{"substituent": "acetoxy", "molecule": "CC(=O)OCC(=O)c1cccc(C(F)(F)F)c1", "product": "CC(=O)O[CH]C(=O)c1cccc(C(F)(F)F)c1 + [H]", "bond_dissociation_enthalpy_kj_per_mol": 377}
{"substituent": "cyano", "molecule": "N#CCC(=O)c1cccc(C(F)(F)F)c1", "product": "N#C[CH]C(=O)c1cccc(C(F)(F)F)c1 + [H]", "bond_dissociation_enthalpy_kj_per_mol": 378}
{"substituent": "fluoro", "molecule": "O=C(CF)c1cccc(C(F)(F)F)c1", "product": "O=C([CH]F)c1cccc(C(F)(F)F)c1 + [H]", "bond_dissociation_enthalpy_kj_per_mol": 379}
{"substituent": "carboxy", "molecule": "O=C(O)CC(=O)c1cccc(C(F)(F)F)c1", "product": "O=C(O)[CH]C(=O)c1cccc(C(F)(F)F)c1 + [H]", "bond_dissociation_enthalpy_kj_per_mol": 382}
{"substituent": "methyl", "molecule": "CCC(=O)c1cccc(C(F)(F)F)c1", "product": "C[CH]C(=O)c1cccc(C(F)(F)F)c1 + [H]", "bond_dissociation_enthalpy_kj_per_mol": 382}
{"substituent": "carbamoyl", "molecule": "NC(=O)CC(=O)c1cccc(C(F)(F)F)c1", "product": "NC(=O)[CH]C(=O)c1cccc(C(F)(F)F)c1 + [H]", "bond_dissociation_enthalpy_kj_per_mol": 383}
{"substituent": "ethyl", "molecule": "CCCC(=O)c1cccc(C(F)(F)F)c1", "product": "CC[CH]C(=O)c1cccc(C(F)(F)F)c1 + [H]", "bond_dissociation_enthalpy_kj_per_mol": 384}
{"substituent": "isopropyl", "molecule": "CC(C)CC(=O)c1cccc(C(F)(F)F)c1", "product": "CC(C)[CH]C(=O)c1cccc(C(F)(F)F)c1 + [H]", "bond_dissociation_enthalpy_kj_per_mol": 384}
{"substituent": "bromo", "molecule": "O=C(CBr)c1cccc(C(F)(F)F)c1", "product": "O=C([CH]Br)c1cccc(C(F)(F)F)c1 + [H]", "bond_dissociation_enthalpy_kj_per_mol": 385}
{"substituent": "tert-butyl", "molecule": "CC(C)(C)CC(=O)c1cccc(C(F)(F)F)c1", "product": "CC(C)(C)[CH]C(=O)c1cccc(C(F)(F)F)c1 + [H]", "bond_dissociation_enthalpy_kj_per_mol": 386}
{"substituent": "acetyl", "molecule": "CC(=O)CC(=O)c1cccc(C(F)(F)F)c1", "product": "CC(=O)[CH]C(=O)c1cccc(C(F)(F)F)c1 + [H]", "bond_dissociation_enthalpy_kj_per_mol": 388}
{"substituent": "aminomethyl", "molecule": "NCCC(=O)c1cccc(C(F)(F)F)c1", "product": "NC[CH]C(=O)c1cccc(C(F)(F)F)c1 + [H]", "bond_dissociation_enthalpy_kj_per_mol": 391}
{"substituent": "hydroxymethyl", "molecule": "O=C(CCO)c1cccc(C(F)(F)F)c1", "product": "O=C([CH]CO)c1cccc(C(F)(F)F)c1 + [H]", "bond_dissociation_enthalpy_kj_per_mol": 393}
{"substituent": "methoxycarbonyl", "molecule": "COC(=O)CC(=O)c1cccc(C(F)(F)F)c1", "product": "COC(=O)[CH]C(=O)c1cccc(C(F)(F)F)c1 + [H]", "bond_dissociation_enthalpy_kj_per_mol": 402}
{"substituent": "H", "molecule": "CC(=O)c1cccc(C(F)(F)F)c1", "product": "[CH2]C(=O)c1cccc(C(F)(F)F)c1 + [H]", "bond_dissociation_enthalpy_kj_per_mol": 405}
{"substituent": "nitro", "molecule": "O=C(C[N+](=O)[O-])c1cccc(C(F)(F)F)c1", "product": "O=C([CH][N+](=O)[O-])c1cccc(C(F)(F)F)c1 + [H]", "bond_dissociation_enthalpy_kj_per_mol": 407}
{"substituent": "trifluoromethyl", "molecule": "O=C(CC(F)(F)F)c1cccc(C(F)(F)F)c1", "product": "O=C([CH]C(F)(F)F)c1cccc(C(F)(F)F)c1 + [H]", "bond_dissociation_enthalpy_kj_per_mol": 412}
{"substituent": "methylsulfonyl", "molecule": "CS(=O)(=O)CC(=O)c1cccc(C(F)(F)F)c1", "product": "CS(=O)(=O)[CH]C(=O)c1cccc(C(F)(F)F)c1 + [H]", "bond_dissociation_enthalpy_kj_per_mol": 414}

Deprotonation enthalpy:

{"substituent": "nitro", "molecule": "Cc1ccc2c([N+](=O)[O-])c[nH]c2c1", "product": "Cc1ccc2c([N+](=O)[O-])c[n-]c2c1", "deprotonation_enthalpy_kj_per_mol": 1375}
{"substituent": "methylsulfonyl", "molecule": "Cc1ccc2c(S(C)(=O)=O)c[nH]c2c1", "product": "Cc1ccc2c(S(C)(=O)=O)c[n-]c2c1", "deprotonation_enthalpy_kj_per_mol": 1391}
{"substituent": "cyano", "molecule": "Cc1ccc2c(C#N)c[nH]c2c1", "product": "Cc1ccc2c(C#N)c[n-]c2c1", "deprotonation_enthalpy_kj_per_mol": 1393}
{"substituent": "formyl", "molecule": "Cc1ccc2c(C=O)c[nH]c2c1", "product": "Cc1ccc2c(C=O)c[n-]c2c1", "deprotonation_enthalpy_kj_per_mol": 1403}
{"substituent": "carboxy", "molecule": "Cc1ccc2c(C(=O)O)c[nH]c2c1", "product": "Cc1ccc2c(C(=O)O)c[n-]c2c1", "deprotonation_enthalpy_kj_per_mol": 1411}
{"substituent": "acetyl", "molecule": "CC(=O)c1c[nH]c2cc(C)ccc12", "product": "CC(=O)c1c[n-]c2cc(C)ccc12", "deprotonation_enthalpy_kj_per_mol": 1411}
{"substituent": "trifluoromethyl", "molecule": "Cc1ccc2c(C(F)(F)F)c[nH]c2c1", "product": "Cc1ccc2c(C(F)(F)F)c[n-]c2c1", "deprotonation_enthalpy_kj_per_mol": 1415}
{"substituent": "methoxycarbonyl", "molecule": "COC(=O)c1c[nH]c2cc(C)ccc12", "product": "COC(=O)c1c[n-]c2cc(C)ccc12", "deprotonation_enthalpy_kj_per_mol": 1417}
{"substituent": "carbamoyl", "molecule": "Cc1ccc2c(C(N)=O)c[nH]c2c1", "product": "Cc1ccc2c(C(N)=O)c[n-]c2c1", "deprotonation_enthalpy_kj_per_mol": 1417}
{"substituent": "acetamido", "molecule": "CC(=O)Nc1c[nH]c2cc(C)ccc12", "product": "CC(=O)Nc1c[n-]c2cc(C)ccc12", "deprotonation_enthalpy_kj_per_mol": 1430}
{"substituent": "ethynyl", "molecule": "C#Cc1c[nH]c2cc(C)ccc12", "product": "C#Cc1c[n-]c2cc(C)ccc12", "deprotonation_enthalpy_kj_per_mol": 1430}
{"substituent": "bromo", "molecule": "Cc1ccc2c(Br)c[nH]c2c1", "product": "Cc1ccc2c(Br)c[n-]c2c1", "deprotonation_enthalpy_kj_per_mol": 1431}
{"substituent": "chloro", "molecule": "Cc1ccc2c(Cl)c[nH]c2c1", "product": "Cc1ccc2c(Cl)c[n-]c2c1", "deprotonation_enthalpy_kj_per_mol": 1435}
{"substituent": "mercapto", "molecule": "Cc1ccc2c(S)c[nH]c2c1", "product": "Cc1ccc2c(S)c[n-]c2c1", "deprotonation_enthalpy_kj_per_mol": 1436}
{"substituent": "phenyl", "molecule": "Cc1ccc2c(-c3ccccc3)c[nH]c2c1", "product": "Cc1ccc2c(-c3ccccc3)c[n-]c2c1", "deprotonation_enthalpy_kj_per_mol": 1437}
{"substituent": "methylthio", "molecule": "CSc1c[nH]c2cc(C)ccc12", "product": "CSc1c[n-]c2cc(C)ccc12", "deprotonation_enthalpy_kj_per_mol": 1438}
{"substituent": "acetoxy", "molecule": "CC(=O)Oc1c[nH]c2cc(C)ccc12", "product": "CC(=O)Oc1c[n-]c2cc(C)ccc12", "deprotonation_enthalpy_kj_per_mol": 1439}
{"substituent": "vinyl", "molecule": "C=Cc1c[nH]c2cc(C)ccc12", "product": "C=Cc1c[n-]c2cc(C)ccc12", "deprotonation_enthalpy_kj_per_mol": 1440}
{"substituent": "hydroxymethyl", "molecule": "Cc1ccc2c(CO)c[nH]c2c1", "product": "Cc1ccc2c(CO)c[n-]c2c1", "deprotonation_enthalpy_kj_per_mol": 1444}
{"substituent": "fluoro", "molecule": "Cc1ccc2c(F)c[nH]c2c1", "product": "Cc1ccc2c(F)c[n-]c2c1", "deprotonation_enthalpy_kj_per_mol": 1449}
{"substituent": "aminomethyl", "molecule": "Cc1ccc2c(CN)c[nH]c2c1", "product": "Cc1ccc2c(CN)c[n-]c2c1", "deprotonation_enthalpy_kj_per_mol": 1455}
{"substituent": "benzyl", "molecule": "Cc1ccc2c(Cc3ccccc3)c[nH]c2c1", "product": "Cc1ccc2c(Cc3ccccc3)c[n-]c2c1", "deprotonation_enthalpy_kj_per_mol": 1455}
{"substituent": "tert-butyl", "molecule": "Cc1ccc2c(C(C)(C)C)c[nH]c2c1", "product": "Cc1ccc2c(C(C)(C)C)c[n-]c2c1", "deprotonation_enthalpy_kj_per_mol": 1464}
{"substituent": "cyclopropyl", "molecule": "Cc1ccc2c(C3CC3)c[nH]c2c1", "product": "Cc1ccc2c(C3CC3)c[n-]c2c1", "deprotonation_enthalpy_kj_per_mol": 1464}
{"substituent": "hydroxy", "molecule": "Cc1ccc2c(O)c[nH]c2c1", "product": "Cc1ccc2c(O)c[n-]c2c1", "deprotonation_enthalpy_kj_per_mol": 1465}
{"substituent": "isopropyl", "molecule": "Cc1ccc2c(C(C)C)c[nH]c2c1", "product": "Cc1ccc2c(C(C)C)c[n-]c2c1", "deprotonation_enthalpy_kj_per_mol": 1465}
{"substituent": "H", "molecule": "Cc1ccc2cc[nH]c2c1", "product": "Cc1ccc2cc[n-]c2c1", "deprotonation_enthalpy_kj_per_mol": 1467}
{"substituent": "dimethylamino", "molecule": "Cc1ccc2c(N(C)C)c[nH]c2c1", "product": "Cc1ccc2c(N(C)C)c[n-]c2c1", "deprotonation_enthalpy_kj_per_mol": 1467}
{"substituent": "ethyl", "molecule": "CCc1c[nH]c2cc(C)ccc12", "product": "CCc1c[n-]c2cc(C)ccc12", "deprotonation_enthalpy_kj_per_mol": 1468}
{"substituent": "methoxy", "molecule": "COc1c[nH]c2cc(C)ccc12", "product": "COc1c[n-]c2cc(C)ccc12", "deprotonation_enthalpy_kj_per_mol": 1468}
{"substituent": "methyl", "molecule": "Cc1ccc2c(C)c[nH]c2c1", "product": "Cc1ccc2c(C)c[n-]c2c1", "deprotonation_enthalpy_kj_per_mol": 1471}
{"substituent": "amino", "molecule": "Cc1ccc2c(N)c[nH]c2c1", "product": "Cc1ccc2c(N)c[n-]c2c1", "deprotonation_enthalpy_kj_per_mol": 1473}